Electron affinities of radicals (calculated, isolated molecules, 298.15 K, ±0.5 kcal/mol)

radical	anion	electron affinity (kcal/mol)
C=C[C](NC(C)=O)S(C)=O	C=C[C-](NC(C)=O)S(C)=O	43.7
[CH2]C(=O)NC(C=C)S(C)=O	C=CC(NC([CH2-])=O)S(C)=O	49.7
[CH2]S(=O)C(C=C)NC(C)=O	C=CC(NC(C)=O)S([CH2-])=O	52.4